Geometry (calculated, gas phase, Å, at the energy minimum)

33
C11H21N
H 0.40 -1.80 3.65
H 0.03 0.18 -2.84
H -2.91 -1.91 1.98
H 2.27 -0.12 -0.84
C -0.06 0.03 1.71
H 3.44 0.97 -1.60
H 0.91 3.07 -3.13
C -0.86 -1.23 1.98
C -0.57 0.47 -0.73
H -0.48 -2.18 0.04
C 1.70 2.33 -3.04
H -1.17 -0.43 -0.82
H 1.74 1.75 -3.97
H -1.96 1.53 -2.12
C 2.48 0.48 -1.73
C -1.04 1.64 -1.57
C -0.65 -1.62 3.44
H 0.48 0.42 2.57
H -1.00 -0.83 4.11
H -2.57 -0.73 0.72
H 2.54 -0.19 -2.60
H 0.70 -2.58 1.29
H -1.20 -2.53 3.68
H -2.72 -0.20 2.39
H 2.65 2.83 -2.91
C 0.05 0.74 0.58
C -0.36 -2.39 1.10
C -2.35 -1.00 1.75
N 1.44 1.49 -1.88
H -0.85 2.62 -1.16
C 0.16 0.86 -1.99
H -0.92 -3.30 1.33
H 0.68 1.62 0.60

Structure: CN(C)[C@@H]1C[C@@H]1/C=C\C(C)(C)C

33
C11H21N
H -1.17 1.28 2.93
H 0.98 2.18 1.93
H -0.06 1.09 -2.18
H -0.11 -0.44 -4.82
H 1.12 -1.70 -2.83
C 1.53 1.44 2.51
H -3.32 -0.43 -3.14
H -1.20 -0.33 3.66
H -0.34 0.99 4.46
C 0.30 -0.48 1.43
H 1.75 -0.39 4.53
C 0.69 0.19 2.73
H -1.07 1.03 -4.56
H -2.62 -0.34 -1.51
H -2.59 1.09 -2.57
H 1.21 0.82 0.05
H 1.78 1.89 3.47
C 1.49 -0.82 3.56
H 2.04 -0.27 -2.15
C -2.51 -0.01 -2.55
C 0.19 -0.78 -1.02
C 0.61 -0.08 0.20
C -0.16 0.00 -2.26
H 2.46 1.21 1.99
H 0.92 -1.73 3.74
C -0.58 0.55 3.49
N -1.24 -0.47 -3.07
H 2.42 -1.09 3.05
C -1.06 -0.06 -4.45
C 1.10 -0.80 -2.23
H -0.29 -1.38 1.55
H -1.87 -0.48 -5.06
H -0.40 -1.68 -0.88

Structure: CN(C)[C@@H]1C[C@H]1/C=C/C(C)(C)C

18
C5H6N2O3S2
C -0.92 2.48 0.79
O 1.42 -3.69 0.45
H -0.95 -3.96 1.34
O 0.29 3.00 -1.46
S -0.58 2.02 -0.87
N -0.14 -0.55 -0.08
O -1.82 1.67 -1.50
C 0.39 0.56 -0.68
C 0.74 -1.50 -0.09
H -1.56 3.36 0.74
S 2.25 -1.12 -0.81
H -1.45 1.65 1.28
C 0.52 -2.87 0.48
H -1.40 -2.33 0.90
H 2.25 1.21 -1.63
C 1.67 0.45 -1.13
H 0.01 2.71 1.30
N -0.71 -3.06 0.98

Structure: CS(=O)(=O)c1csc(C(N)=O)n1